# Calculated proton affinities (gas phase, 298.15 K, ±0.6 kcal/mol)

## O=C(O)C1CSCCC1(F)Br

| ion formed | atom | proton affinity (kcal/mol) |
| --- | --- | --- |
| O=C(O)C1C[SH+]CCC1(F)Br | S | 201.1 |
| OC(=[OH+])C1CSCCC1(F)Br | O | 194.5 |

## CN(C)c1cccc(NC(=O)CS(C)(=O)=O)c1

| ion formed | atom | proton affinity (kcal/mol) |
| --- | --- | --- |
| C[NH+](C)c1cccc(NC(=O)CS(C)(=O)=O)c1 | N | 227.8 |
| CN(C)c1cccc(NC(=[OH+])CS(C)(=O)=O)c1 | O | 215.3 |